Conformers (computed, gas phase, atoms numbered as in the SMILES, hydrogens last, ±0.1 kcal/mol)

CCO[C@H]1C[C@H]([C@@H](C[N+](=O)[O-])c2cc(C)c(N)cc2C)C[C@@H]1Cl

| conformer | shape | ΔE (kcal/mol) |
| --- | --- | --- |
| 1 | C1-C2-O3-C4 179°; C2-O3-C4-C5 169°; C5-C6-C7-C8 60°; C6-C7-C8-N9 180°; C7-C8-N9-O10 -129° | 0.00 |
| 2 | C1-C2-O3-C4 179°; C2-O3-C4-C5 77°; C5-C6-C7-C8 63°; C6-C7-C8-N9 -178°; C7-C8-N9-O10 -127° | 0.82 |
| 3 | C1-C2-O3-C4 -175°; C2-O3-C4-C5 174°; C5-C6-C7-C8 55°; C6-C7-C8-N9 70°; C7-C8-N9-O10 -71° | 1.73 |
| 4 | C1-C2-O3-C4 -180°; C2-O3-C4-C5 172°; C5-C6-C7-C8 55°; C6-C7-C8-N9 70°; C7-C8-N9-O10 -71° | 1.74 |
| 5 | C1-C2-O3-C4 -84°; C2-O3-C4-C5 162°; C5-C6-C7-C8 -58°; C6-C7-C8-N9 -171°; C7-C8-N9-O10 51° | 2.07 |

CCO[C@H]1C[C@@H]([C@H](C[N+](=O)[O-])c2cc(C)c(N)cc2C)C[C@H]1Cl

| conformer | shape | ΔE (kcal/mol) |
| --- | --- | --- |
| 1 | C1-C2-O3-C4 -175°; C2-O3-C4-C5 177°; C5-C6-C7-C8 -56°; C6-C7-C8-N9 -70°; C7-C8-N9-O10 -107° | 0.00 |
| 2 | C1-C2-O3-C4 176°; C2-O3-C4-C5 143°; C5-C6-C7-C8 -81°; C6-C7-C8-N9 59°; C7-C8-N9-O10 -102° | 0.89 |
| 3 | C1-C2-O3-C4 -67°; C2-O3-C4-C5 -177°; C5-C6-C7-C8 -70°; C6-C7-C8-N9 67°; C7-C8-N9-O10 63° | 2.38 |
| 4 | C1-C2-O3-C4 176°; C2-O3-C4-C5 69°; C5-C6-C7-C8 59°; C6-C7-C8-N9 174°; C7-C8-N9-O10 -52° | 2.50 |
| 5 | C1-C2-O3-C4 -180°; C2-O3-C4-C5 85°; C5-C6-C7-C8 -71°; C6-C7-C8-N9 176°; C7-C8-N9-O10 -65° | 2.90 |

CCO[C@H]1C[C@H](C(F)(F)F)[C@](C(=O)O)(N(C(C)=O)C(C)=O)O[C@H]1C

| conformer | shape | ΔE (kcal/mol) |
| --- | --- | --- |
| 1 | C1-C2-O3-C4 178°; C2-O3-C4-C5 79°; C5-C6-C7-F8 40°; C6-C11-C12-O13 15°; C11-C12-O14-H34 -179°; O3 on C4 equatorial; C7 on C6 axial; C12 on C11 axial; N15 on C11 equatorial; C24 on C23 axial | 0.00 |
| 2 | C1-C2-O3-C4 176°; C2-O3-C4-C5 69°; C5-C6-C7-F8 63°; C6-C11-C12-O13 18°; C11-C12-O14-H34 -174° | 2.09 |
| 3 | C1-C2-O3-C4 -179°; C2-O3-C4-C5 83°; C5-C6-C7-F8 -101°; C6-C11-C12-O13 -80°; C11-C12-O14-H34 14°; O3 on C4 axial; C7 on C6 equatorial; C12 on C11 equatorial; N15 on C11 axial; C24 on C23 equatorial; hydrogen bond O14-H···O22 1.90 Å | 2.48 |
| 4 | C1-C2-O3-C4 175°; C2-O3-C4-C5 70°; C5-C6-C7-F8 51°; C6-C11-C12-O13 -166°; C11-C12-O14-H34 176° | 2.86 |
| 5 | C1-C2-O3-C4 -158°; C2-O3-C4-C5 -56°; C5-C6-C7-F8 168°; C6-C11-C12-O13 -166°; C11-C12-O14-H34 177° | 4.77 |

CCO[C@H]1C[C@H](C(F)(F)F)[C@](C(=O)O)(N(C(C)=O)C(C)=O)O[C@@H]1C

| conformer | shape | ΔE (kcal/mol) |
| --- | --- | --- |
| 1 | C1-C2-O3-C4 83°; C2-O3-C4-C5 90°; C5-C6-C7-F8 -76°; C6-C11-C12-O13 126°; C11-C12-O14-H34 -15°; O3 on C4 equatorial; C7 on C6 axial; C12 on C11 axial; N15 on C11 equatorial; C24 on C23 equatorial; hydrogen bond O14-H···O21 1.65 Å | 0.00 |
| 2 | C1-C2-O3-C4 -122°; C2-O3-C4-C5 74°; C5-C6-C7-F8 48°; C6-C11-C12-O13 18°; C11-C12-O14-H34 -177°; O3 on C4 equatorial; C7 on C6 axial; C12 on C11 axial; N15 on C11 equatorial; C24 on C23 equatorial | 0.60 |
| 3 | C1-C2-O3-C4 -115°; C2-O3-C4-C5 73°; C5-C6-C7-F8 -78°; C6-C11-C12-O13 -174°; C11-C12-O14-H34 -179°; O3 on C4 equatorial; C7 on C6 axial; C12 on C11 axial; N15 on C11 equatorial; C24 on C23 equatorial | 1.93 |
| 4 | C1-C2-O3-C4 178°; C2-O3-C4-C5 80°; C5-C6-C7-F8 -64°; C6-C11-C12-O13 8°; C11-C12-O14-H34 -178° | 4.98 |
| 5 | C1-C2-O3-C4 -179°; C2-O3-C4-C5 81°; C5-C6-C7-F8 51°; C6-C11-C12-O13 180°; C11-C12-O14-H34 177° | 7.48 |

CCO[C@H]1C[C@H](C(F)(F)F)[C@@](C(=O)O)(N(C(C)=O)C(C)=O)O[C@H]1C

| conformer | shape | ΔE (kcal/mol) |
| --- | --- | --- |
| 1 | C1-C2-O3-C4 83°; C2-O3-C4-C5 87°; C5-C6-C7-F8 171°; C6-C11-C12-O13 -11°; C11-C12-O14-H34 178°; O3 on C4 axial; C7 on C6 equatorial; C12 on C11 axial; N15 on C11 equatorial; C24 on C23 equatorial | 0.00 |
| 2 | C1-C2-O3-C4 -75°; C2-O3-C4-C5 124°; C5-C6-C7-F8 -46°; C6-C11-C12-O13 69°; C11-C12-O14-H34 179°; O3 on C4 axial; C7 on C6 equatorial; C12 on C11 axial; N15 on C11 equatorial; C24 on C23 equatorial | 4.66 |
| 3 | C1-C2-O3-C4 180°; C2-O3-C4-C5 124°; C5-C6-C7-F8 56°; C6-C11-C12-O13 -9°; C11-C12-O14-H34 177°; O3 on C4 axial; C7 on C6 equatorial; C12 on C11 axial; N15 on C11 equatorial; C24 on C23 equatorial | 6.77 |
| 4 | C1-C2-O3-C4 -177°; C2-O3-C4-C5 164°; C5-C6-C7-F8 -71°; C6-C11-C12-O13 81°; C11-C12-O14-H34 175°; O3 on C4 equatorial; C7 on C6 axial; C12 on C11 equatorial; N15 on C11 axial; C24 on C23 axial | 6.84 |
| 5 | C1-C2-O3-C4 82°; C2-O3-C4-C5 90°; C5-C6-C7-F8 -75°; C6-C11-C12-O13 -109°; C11-C12-O14-H34 -4°; O3 on C4 equatorial; C7 on C6 axial; C12 on C11 equatorial; N15 on C11 axial; C24 on C23 axial; hydrogen bond O14-H···O21 1.78 Å | 8.33 |

CCO[C@H]1C[C@H](C(F)(F)F)[C@@](C(=O)O)(N(C(C)=O)C(C)=O)O[C@@H]1C

| conformer | shape | ΔE (kcal/mol) |
| --- | --- | --- |
| 1 | C1-C2-O3-C4 179°; C2-O3-C4-C5 81°; C5-C6-C7-F8 64°; C6-C11-C12-O13 97°; C11-C12-O14-H34 175° | 0.00 |
| 2 | C1-C2-O3-C4 -179°; C2-O3-C4-C5 82°; C5-C6-C7-F8 -175°; C6-C11-C12-O13 99°; C11-C12-O14-H34 175° | 0.87 |
| 3 | C1-C2-O3-C4 179°; C2-O3-C4-C5 82°; C5-C6-C7-F8 -176°; C6-C11-C12-O13 -85°; C11-C12-O14-H34 -175° | 1.09 |
| 4 | C1-C2-O3-C4 -171°; C2-O3-C4-C5 175°; C5-C6-C7-F8 -55°; C6-C11-C12-O13 -85°; C11-C12-O14-H34 -172° | 1.31 |
| 5 | C1-C2-O3-C4 176°; C2-O3-C4-C5 74°; C5-C6-C7-F8 170°; C6-C11-C12-O13 -11°; C11-C12-O14-H34 178°; O3 on C4 axial; C7 on C6 equatorial; C12 on C11 axial; N15 on C11 equatorial; C24 on C23 axial | 1.39 |